Calculated electron affinities of radicals (gas phase, 298.15 K, ±0.02 eV)

radical	anion	electron affinity (eV)
C=CS[C](C#N)C=C	C=CS[C-](C#N)C=C	2.113
C=CS[C](C=C)C(=O)O	C=CS[C-](C=C)C(=O)O	2.224